Reaction thermochemistry (calculated, isolated molecules, 298.15 K, ±3 kJ/mol):

| reaction | type | reaction enthalpy (kJ/mol) |
| --- | --- | --- |
| C#CC(N)C(=O)NCC#N + ClCl -> C#CC(N)(Cl)C(=O)NCC#N + Cl | chlorination of a saturated carbon | -123.4 |
| C#CC(N)C(=O)NCC#N + O -> C#CC(N)C(=O)O + N#CCN | hydrolysis of the C(=O)-N bond | 25.9 |